A relaxed molecule, calculated positions (nm). Atoms in the order of the SMILES, hydrogens last

## CN(C)[C@@H](C=O)/C=C/C#N

atom x y z
C1 0.0111 0.1687 0.1475
N2 -0.0353 0.0634 0.0579
C3 -0.1464 0.1148 -0.0215
C4 0.0731 0.0184 -0.0277
C5 0.1912 -0.0264 0.0581
O6 0.3061 -0.0029 0.0315
C7 0.0380 -0.1043 -0.1071
C8 -0.0533 -0.1933 -0.0669
C9 -0.0794 -0.3129 -0.1406
N10 -0.1020 -0.4101 -0.1993
H11 0.0904 0.1320 0.2124
H12 -0.0717 0.2006 0.2105
H13 0.0489 0.2560 0.0925
H14 -0.1166 0.2021 -0.0812
H15 -0.1842 0.0383 -0.0886
H16 -0.2267 0.1448 0.0455
H17 0.1096 0.0973 -0.0951
H18 0.1621 -0.0874 0.1454
H19 0.0967 -0.1230 -0.1961
H20 -0.1115 -0.1761 0.0227